Molecules relaxed and distorted, calculated positions (bohr). Atoms in the order of the SMILES, hydrogens last

C=C(C)/C=C\[C@@H]1CO1

Relaxed:
18
positions
C -2.302 -1.441 -2.073
C -0.556 0.324 -2.557
C 0.583 0.638 -5.137
C 0.311 2.132 -0.633
C 0.883 1.620 1.781
C 0.850 -0.890 2.978
C -0.084 -1.208 5.568
O 2.559 -1.173 5.070
H -3.199 -1.578 -0.244
H -2.908 -2.742 -3.526
H -0.167 -0.747 -6.459
H 2.632 0.441 -5.065
H 0.182 2.523 -5.873
H 0.567 4.063 -1.278
H 1.504 3.140 3.005
H 0.779 -2.511 1.734
H -0.794 0.430 6.570
H -0.841 -3.019 6.146

0.0882 hartree higher:
18
positions
C -2.302 -1.441 -2.073
C -0.556 0.324 -2.557
C 0.583 0.638 -5.137
C 0.236 1.553 -0.440
C 0.883 1.620 1.781
C 0.850 -0.890 2.978
C -0.084 -1.208 5.568
O 2.559 -1.173 5.070
H -3.199 -1.578 -0.244
H -2.908 -2.742 -3.526
H -0.167 -0.747 -6.459
H 2.632 0.441 -5.065
H 0.182 2.523 -5.873
H 0.567 4.063 -1.278
H 1.504 3.140 3.005
H 0.779 -2.511 1.734
H -0.794 0.430 6.570
H -0.841 -3.019 6.146

O/N=C(\S)Cc1cccs1

0.2829 hartree higher:
17
positions
O -0.142 -1.726 7.124
N -0.707 -2.931 4.024
C 0.530 -1.911 2.701
S 2.852 0.528 3.460
C 0.028 -2.656 0.175
C -0.629 0.027 -1.499
C 1.282 0.817 -3.943
C 0.188 3.098 -4.876
C -2.136 3.408 -3.907
S -3.132 1.558 -1.501
H -1.891 -3.095 7.686
H 2.747 0.408 5.723
H 1.513 -3.540 -0.910
H -1.218 -3.840 0.028
H 2.896 -0.354 -4.154
H 1.148 3.826 -6.233
H -3.449 4.976 -4.449

Relaxed:
17
positions
O -0.329 -1.957 6.782
N -0.917 -2.734 4.316
C 0.515 -1.707 2.661
S 2.967 0.452 3.200
C 0.061 -2.422 -0.053
C -0.418 -0.184 -1.718
C 1.151 0.818 -3.508
C 0.136 3.009 -4.688
C -2.189 3.627 -3.759
S -3.148 1.561 -1.462
H -1.531 -2.887 7.772
H 2.837 0.314 5.720
H 1.724 -3.411 -0.770
H -1.522 -3.739 -0.076
H 2.972 0.010 -3.954
H 1.079 4.068 -6.150
H -3.389 5.175 -4.309

O=[N+]([O-])OCCCF

0.0106 hartree higher:
14
positions
O -2.880 5.158 2.576
N -0.943 4.239 1.820
O 0.905 5.324 1.244
O -0.959 1.627 1.478
C 1.347 0.721 0.427
C 0.921 -2.119 0.125
C -1.144 -2.835 -1.869
F -0.458 -1.842 -4.180
H 2.817 1.057 1.672
H 1.708 1.601 -1.481
H 2.640 -2.973 -0.489
H 0.404 -3.025 1.958
H -2.914 -1.881 -1.316
H -1.431 -4.792 -1.981

Relaxed:
14
positions
O -2.888 5.062 2.618
N -0.945 4.251 1.787
O 0.971 5.353 1.229
O -0.983 1.627 1.451
C 1.328 0.641 0.393
C 0.881 -2.165 0.099
C -1.156 -2.775 -1.803
F -0.438 -1.863 -4.159
H 2.886 1.039 1.674
H 1.687 1.543 -1.418
H 2.652 -3.029 -0.504
H 0.371 -2.990 1.919
H -2.943 -1.885 -1.312
H -1.421 -4.808 -1.977

COc1ccc(/C=N/O)cc1

0.0552 hartree higher:
20
positions
C 5.737 4.074 0.774
O 4.275 2.477 2.344
C 2.268 1.308 1.260
C 0.868 -0.274 2.853
C -1.212 -1.550 1.942
C -1.954 -1.284 -0.590
C -4.145 -2.597 -1.630
N -5.762 -4.361 0.002
O -7.472 -5.085 -1.705
C -0.547 0.291 -2.151
C 1.559 1.593 -1.254
H 6.560 3.021 -0.796
H 4.605 5.633 0.035
H 7.232 4.819 1.960
H 1.458 -0.462 4.798
H -2.291 -2.770 3.174
H -4.625 -2.304 -3.608
H -8.326 -6.139 -0.505
H -1.096 0.516 -4.109
H 2.605 2.798 -2.521

Relaxed:
20
positions
C 5.737 4.074 0.774
O 4.275 2.477 2.344
C 2.268 1.308 1.260
C 0.868 -0.274 2.853
C -1.212 -1.550 1.942
C -1.954 -1.284 -0.590
C -4.145 -2.597 -1.630
N -5.492 -4.068 -0.270
O -7.472 -5.085 -1.705
C -0.547 0.291 -2.151
C 1.559 1.593 -1.254
H 6.560 3.021 -0.796
H 4.605 5.633 0.035
H 7.232 4.819 1.960
H 1.458 -0.462 4.798
H -2.291 -2.770 3.174
H -4.625 -2.304 -3.608
H -8.326 -6.139 -0.505
H -1.096 0.516 -4.109
H 2.605 2.798 -2.521

C=C[C@@H](F)OC=N

0.0681 hartree higher:
13
positions
C 3.106 -2.848 2.431
C 0.508 -2.303 1.829
C -0.337 -0.773 -0.575
F -1.075 -2.269 -2.604
O -2.002 0.975 0.132
C -2.180 3.148 -1.076
N -0.687 3.561 -3.154
H 4.415 -1.777 1.528
H 3.227 -3.866 4.099
H -1.096 -3.338 2.696
H 1.561 -0.141 -1.139
H -3.589 4.181 -0.196
H -1.477 4.979 -3.871

Relaxed:
13
positions
C 2.882 -2.733 2.420
C 0.512 -2.451 1.639
C -0.150 -0.790 -0.526
F -1.222 -2.211 -2.420
O -1.974 0.951 0.302
C -2.232 3.083 -1.088
N -0.893 3.571 -2.998
H 4.419 -1.745 1.504
H 3.350 -3.955 3.984
H -1.049 -3.431 2.527
H 1.465 0.193 -1.331
H -3.719 4.244 -0.284
H -1.390 5.272 -3.724

C=CO[C@@H](/C=C/OC(C)=O)OC(C)=O

Relaxed:
26
positions
C -3.374 -2.121 5.835
C -0.931 -2.715 5.742
O 0.728 -2.329 3.803
C -0.231 -1.185 1.630
C 1.923 -0.365 0.035
C 2.054 2.001 -0.783
O 4.020 2.728 -2.316
C 4.175 5.239 -2.901
C 6.341 5.697 -4.659
O 2.742 6.799 -2.102
O -1.651 -3.086 0.307
C -3.914 -2.398 -0.651
C -5.152 -4.598 -1.932
O -4.787 -0.304 -0.471
H -4.384 -2.532 7.555
H -4.402 -1.243 4.309
H 0.035 -3.604 7.304
H -1.488 0.378 2.088
H 3.337 -1.756 -0.452
H 0.694 3.459 -0.349
H 6.621 7.714 -4.873
H 8.040 4.798 -3.937
H 5.910 4.855 -6.485
H -5.449 -6.102 -0.562
H -3.915 -5.326 -3.400
H -6.939 -4.003 -2.733

0.0114 hartree higher:
26
positions
C -3.379 -2.152 5.877
C -0.952 -2.655 5.728
O 0.678 -2.328 3.780
C -0.231 -1.179 1.612
C 1.854 -0.346 0.062
C 2.058 1.977 -0.814
O 4.094 2.758 -2.309
C 4.166 5.247 -2.920
C 6.265 5.704 -4.648
O 2.685 6.817 -2.111
O -1.616 -3.053 0.274
C -3.939 -2.433 -0.665
C -5.132 -4.558 -1.938
O -4.785 -0.315 -0.445
H -4.394 -2.506 7.548
H -4.386 -1.274 4.314
H 0.001 -3.619 7.234
H -1.539 0.411 2.084
H 3.315 -1.751 -0.431
H 0.665 3.499 -0.266
H 6.631 7.706 -4.948
H 8.052 4.837 -3.928
H 5.915 4.853 -6.506
H -5.398 -6.069 -0.587
H -3.904 -5.338 -3.379
H -6.946 -4.012 -2.758